# Heats of reaction (calculated, isolated molecules, 298.15 K, ±0.6 kcal/mol)

{"reaction": "CSC(O)(C#N)CS + chlorine (ClCl) → N#CC(O)(CS)SCCl + hydrogen chloride (Cl)", "type": "chlorination of a saturated carbon", "delta_h_kcal_per_mol": -23.4, "gibbs_energy_of_reaction_kcal_per_mol": -23.0}
{"reaction": "CSC(O)(C#N)CS + methane (C) → acetonitrile (CC#N) + CSC(O)CS", "type": "exchange of groups with methane", "delta_h_kcal_per_mol": -1.9, "gibbs_energy_of_reaction_kcal_per_mol": -3.5}
{"reaction": "CSC(O)(C#N)CS + methane (C) → CCS + CSC(O)C#N", "type": "exchange of groups with methane", "delta_h_kcal_per_mol": 8.0, "gibbs_energy_of_reaction_kcal_per_mol": 5.2}
{"reaction": "CSC(O)(C#N)CS → CSC(C#N)=CS + water (O)", "type": "loss of water", "delta_h_kcal_per_mol": 5.5, "gibbs_energy_of_reaction_kcal_per_mol": -6.1}